## Geometry (computed, gas phase, Å, at the energy minimum)

### C=CC(C=C)OC(=O)CCc1ccccc1, C14H16O2

Rotational constants (GHz): 0.859, 0.386, 0.311

32
C=CC(C=C)OC(=O)CCc1ccccc1
C 3.1014 0.5737 3.2711
C 1.8490 0.1958 3.0273
C 1.3903 -0.2840 1.6833
C 0.8156 -1.6678 1.7374
C -0.3720 -2.0243 1.2547
O 0.3691 0.6121 1.2022
C 0.7496 1.5329 0.3004
O 1.8722 1.6539 -0.1214
C -0.4185 2.3653 -0.1578
C -0.7154 2.0746 -1.6359
C -1.0822 0.6328 -1.8627
C -2.3823 0.1838 -1.6258
C -2.7145 -1.1554 -1.7950
C -1.7453 -2.0681 -2.2003
C -0.4460 -1.6330 -2.4323
C -0.1181 -0.2911 -2.2645
H 3.4079 0.9083 4.2516
H 3.8480 0.5634 2.4881
H 1.0959 0.2190 3.8064
H 2.2287 -0.2515 0.9870
H 1.4636 -2.4009 2.2037
H -0.7053 -3.0497 1.3205
H -1.0266 -1.3092 0.7774
H -0.1475 3.4137 -0.0367
H -1.2884 2.1469 0.4578
H -1.5304 2.7227 -1.9590
H 0.1652 2.3300 -2.2247
H -3.1412 0.8909 -1.3137
H -3.7284 -1.4851 -1.6160
H -2.0026 -3.1092 -2.3354
H 0.3131 -2.3361 -2.7447
H 0.8952 0.0456 -2.4432

### C=CC(C=C)OC(=O)CF, C7H9FO2

Rotational constants (GHz): 1.644, 0.994, 0.709

19
C=CC(C=C)OC(=O)CF
C 2.4087 0.9640 -0.9935
C 1.3235 1.1199 -0.2396
C 0.6515 -0.0183 0.4680
C 0.5534 0.2258 1.9421
C -0.5786 0.3283 2.6333
O -0.6908 -0.1666 -0.0475
C -0.8131 -0.9351 -1.1267
O 0.0752 -1.5308 -1.6784
C -2.2360 -1.0155 -1.6326
F -3.1223 -0.2984 -0.8706
H 2.8436 -0.0141 -1.1482
H 2.8807 1.8057 -1.4786
H 0.8749 2.0958 -0.0945
H 1.1990 -0.9399 0.2684
H 1.5117 0.3377 2.4348
H -1.5415 0.2269 2.1555
H -0.5547 0.5140 3.6966
H -2.2529 -0.6365 -2.6530
H -2.5322 -2.0629 -1.6355

### C=CC(C=C)OC(=O)C[S@@](C)=O, C8H12O3S

Rotational constants (GHz): 1.579, 0.464, 0.429

24
C=CC(C=C)OC(=O)C[S@@](C)=O
C -2.5527 -1.2999 -2.7456
C -2.0203 -1.3932 -1.5299
C -1.3439 -0.2459 -0.8459
C -2.1034 0.1910 0.3731
C -1.6618 0.1209 1.6259
O -0.0189 -0.7070 -0.4951
C 0.9482 0.2141 -0.4979
O 0.7971 1.3811 -0.7609
C 2.2733 -0.3952 -0.1270
S 2.7056 -0.1299 1.6244
C 2.7532 1.6621 1.6060
O 1.5299 -0.5196 2.4347
H -2.4920 -0.3815 -3.3144
H -3.0650 -2.1348 -3.2006
H -2.0836 -2.3117 -0.9592
H -1.2405 0.5929 -1.5351
H -3.0954 0.5697 0.1556
H -0.6768 -0.2495 1.8755
H -2.2934 0.4522 2.4376
H 2.2597 -1.4744 -0.2534
H 3.0670 0.0534 -0.7214
H 3.5324 1.9942 0.9221
H 2.9963 1.9567 2.6239
H 1.7848 2.0544 1.3078

### C=CC(C=C)OC(=O)Cc1cccs1, C11H12O2S

Rotational constants (GHz): 1.119, 0.374, 0.356

26
C=CC(C=C)OC(=O)Cc1cccs1
C -0.5102 1.1911 -4.1246
C -0.3356 0.4176 -3.0561
C -0.7131 0.8406 -1.6704
C -1.8715 0.0357 -1.1534
C -1.8116 -0.8557 -0.1679
O 0.4515 0.6429 -0.8471
C 0.5553 1.4402 0.2307
O -0.1983 2.3392 0.4929
C 1.7325 1.0232 1.0833
C 1.4006 -0.2381 1.8255
C 0.6043 -0.3652 2.9308
C 0.4342 -1.7170 3.3356
C 1.1040 -2.5907 2.5268
S 1.9360 -1.7739 1.2744
H -0.9111 2.1917 -4.0316
H -0.2616 0.8440 -5.1165
H 0.0633 -0.5853 -3.1493
H -0.9713 1.8998 -1.6579
H -2.8053 0.2192 -1.6718
H -0.8925 -1.0613 0.3637
H -2.6961 -1.3977 0.1330
H 2.6035 0.8774 0.4465
H 1.9330 1.8288 1.7848
H 0.1519 0.4817 3.4254
H -0.1518 -2.0256 4.1871
H 1.1600 -3.6627 2.6063